Computed electron affinities of radicals (gas phase, 298.15 K, machine-learned potential, ±0.4 kcal/mol)

radical	anion	electron affinity (kcal/mol)
CSC1=N[N]C=C1	CSc1cc[n-]n1	61.5
CSC1=CC=N[N]1	CSc1ccn[n-]1	62.0
CC1=CC(C#N)=N[N]1	Cc1cc(C#N)n[n-]1	83.5